Enthalpies of isomers (computed, gas phase, 298.15 K)

C20H20N2O2 (±4 kJ/mol):

isomer: enthalpy above the lowest of these (kJ/mol)
O=C([C@@H]1CCO[C@@H](/C=C\c2[nH]cc3ccccc23)C1)n1cccc1: 111.3
CC(=O)[C@@H]1Cc2cccc([C@@H](O)c3c[nH]c4ccc(C)cc34)c2N1: 0.0

C15H20O2 (±1.1 kJ/mol):

COC(=O)c1cccc(/C=C\CC(C)(C)C)c1: 9.1
COC(=O)c1cccc(/C=C/CC(C)(C)C)c1: 0.0

C7H11BO5 (±1 kJ/mol):

C=CO[C@@H](/C=C\C(=O)OC)B(O)O: 0.0
C=CO[C@@H](/C=C/C(=O)OC)B(O)O: 1.4